Electron affinities of radicals (computed, isolated molecules, 298.15 K, ±3 kJ/mol):

| radical | anion | electron affinity (kJ/mol) |
| --- | --- | --- |
| N#CC([NH])(CC(F)F)c1ccc([N+](=O)[O-])cc1 | N#CC([NH-])(CC(F)F)c1ccc([N+](=O)[O-])cc1 | 267 |
| N#CC([NH])(CC1CC1)c1ccc(N)cc1 | N#CC([NH-])(CC1CC1)c1ccc(N)cc1 | 177 |
| N#CC(N)(CC1CC1)c1ccc([NH])cc1 | N#CC(N)(CC1CC1)c1ccc([NH-])cc1 | 192 |